Interaction energies, computed (gas phase, molecules kept rigid in the shapes that they have in contact, zero with the same shapes far apart, machine-learned potential, ±0.4 kJ/mol)

COC(=O)CCl and Br (hydrogen bromide), Cl···Br

distance (Å)  energy (kJ/mol)
3.57          -16
3.77          -21
3.97          -22
4.17          -21
4.37          -19
4.67          -16
4.97          -12
5.47          -8
5.97          -5
6.97          -2
7.97          -1
9.97          0

COC/C=N/N and Cc1ccccc1 (toluene), C···C

distance (Å)  energy (kJ/mol)
2.91          -15
3.11          -25
3.31          -27
3.51          -26
3.71          -23
4.01          -18
4.31          -14
4.81          -8
5.31          -5
6.31          -2
7.31          -1
9.31          0